Calculated effects of one substituent (gas phase, 298.15 K, ±0.02 eV)

Bond dissociation enthalpy:

substituent: molecule, product, bond dissociation enthalpy (eV)
isopropyl: CC(C)C(O)S, CC(C)[CH]S + [OH], 3.954
ethynyl: C#CC(O)S, C#C[CH]S + [OH], 3.373
tert-butyl: CC(C)(C)C(O)S, CC(C)(C)[CH]S + [OH], 3.964
cyclobutyl: OC(S)C1CCC1, [OH] + S[CH]C1CCC1, 3.943
propynyl: CC#CC(O)S, CC#C[CH]S + [OH], 3.403
cyclopropyl: OC(S)C1CC1, [OH] + S[CH]C1CC1, 3.920
formyl: O=CC(O)S, O=C[CH]S + [OH], 3.372
4-methylphenyl: Cc1ccc(C(O)S)cc1, Cc1ccc([CH]S)cc1 + [OH], 3.474
mercapto: OC(S)S, [OH] + S[CH]S, 3.767
4-nitrophenyl: O=[N+]([O-])c1ccc(C(O)S)cc1, O=[N+]([O-])c1ccc([CH]S)cc1 + [OH], 3.418
methylsulfonyl: CS(=O)(=O)C(O)S, CS(=O)(=O)[CH]S + [OH], 3.756
carboxymethyl: O=C(O)CC(O)S, O=C(O)C[CH]S + [OH], 3.989

cyanomethyl: CS(=O)(=O)COC(=O)OCCC#N, [CH2]S(C)(=O)=O + N#CCCOC([O])=O, 3.877
cyclobutyl: CS(=O)(=O)COC(=O)OCC1CCC1, [CH2]S(C)(=O)=O + [O]C(=O)OCC1CCC1, 3.786
methyl: CCOC(=O)OCS(C)(=O)=O, CCOC([O])=O + [CH2]S(C)(=O)=O, 3.798
isopropenyl: C=C(C)COC(=O)OCS(C)(=O)=O, C=C(C)COC([O])=O + [CH2]S(C)(=O)=O, 3.805
hydroxymethyl: CS(=O)(=O)COC(=O)OCCO, [CH2]S(C)(=O)=O + [O]C(=O)OCCO, 3.866
tert-butyl: CC(C)(C)COC(=O)OCS(C)(=O)=O, CC(C)(C)COC([O])=O + [CH2]S(C)(=O)=O, 3.795
H: COC(=O)OCS(C)(=O)=O, COC([O])=O + [CH2]S(C)(=O)=O, 3.795
amino: CS(=O)(=O)COC(=O)OCN, [CH2]S(C)(=O)=O + NCOC([O])=O, 3.797

Condensation of the acid with methylamine with CN:

substituent: molecule, product, reaction enthalpy (eV)
carboxy: N#CCC(C(=O)O)C(=O)O, CNC(=O)C(CC#N)C(=O)O + O, -0.472
methylsulfonyl: CS(=O)(=O)C(CC#N)C(=O)O, CNC(=O)C(CC#N)S(C)(=O)=O + O, -0.509
ethynyl: C#CC(CC#N)C(=O)O, C#CC(CC#N)C(=O)NC + O, -0.467
amino: N#CCC(N)C(=O)O, CNC(=O)C(N)CC#N + O, -0.445
aminomethyl: N#CCC(CN)C(=O)O, CNC(=O)C(CN)CC#N + O, -0.414
H: N#CCCC(=O)O, CNC(=O)CCC#N + O, -0.301
acetyl: CC(=O)C(CC#N)C(=O)O, CNC(=O)C(CC#N)C(C)=O + O, -0.406